Electron affinities of radicals, calculated (isolated molecules, 298.15 K, from a machine-learned potential, ±0.4 kcal/mol)

radical: anion | electron affinity (kcal/mol)
[NH]CC(=O)CS: [NH-]CC(=O)CS | 36.4
N[CH]C(=O)CS: N[CH-]C(=O)CS | 34.4
NCC(=O)[CH]S: NCC(=O)[CH-]S | 42.6
NCC(=O)C[S]: NCC(=O)C[S-] | 60.9
CSC=NOC(=O)[CH]CF: CSC=NOC(=O)[CH-]CF | 54.8
[CH2]C(=O)OCC=NCC(F)(F)F: [CH2-]C(=O)OCC=NCC(F)(F)F | 50.5